## Computed bonds broken and formed (gas phase, 298.15 K, bond dissociation enthalpies in kJ/mol, ±1.9 kJ/mol)

CC1CCC1C + BrBr (bromine) -> CC1CC(Br)C1C + Br (hydrogen bromide); broken C-H in CC1CCC1C 421.0, Br-Br in BrBr (bromine) 192.5; formed C-Br in CC1CC(Br)C1C 310.8, H-Br in Br (hydrogen bromide) 364.7; ΔH 613.5 - 675.5 = -62.0 kJ/mol